## Conformers, computed (isolated molecules, atoms numbered as in the SMILES, hydrogens last, machine-learned potential, ±0.4 kJ/mol)

### N#C[C@H](CCCl)c1ccc([N+](=O)[O-])cc1

conformer	shape	energy above the lowest (kJ/mol)
1	C2-C3-C4-C5 177°; C3-C4-C5-Cl6 -61°; C2-C3-C7-C8 -141°; C9-C10-N11-O12 -180°	0.00
2	C2-C3-C4-C5 59°; C3-C4-C5-Cl6 63°; C2-C3-C7-C8 25°; C9-C10-N11-O12 -180°	0.15
3	C2-C3-C4-C5 -62°; C3-C4-C5-Cl6 -179°; C2-C3-C7-C8 -163°; C9-C10-N11-O12 1°	6.68
4	C2-C3-C4-C5 59°; C3-C4-C5-Cl6 178°; C2-C3-C7-C8 -153°; C9-C10-N11-O12 0°	6.89
5	C2-C3-C4-C5 175°; C3-C4-C5-Cl6 -178°; C2-C3-C7-C8 -135°; C9-C10-N11-O12 1°	9.59

### N#C[C@H](CCN)C1CC1

conformer	shape	energy above the lowest (kJ/mol)
1	C2-C3-C4-C5 64°; C3-C4-C5-N6 63°; C4-C5-N6-H15 -167°; C2-C3-C7-C8 -32°	0.00
2	C2-C3-C4-C5 173°; C3-C4-C5-N6 -59°; C4-C5-N6-H15 175°; C2-C3-C7-C8 -77°	0.95
3	C2-C3-C4-C5 177°; C3-C4-C5-N6 -56°; C4-C5-N6-H15 174°; C2-C3-C7-C8 45°	2.24
4	C2-C3-C4-C5 60°; C3-C4-C5-N6 179°; C4-C5-N6-H15 172°; C2-C3-C7-C8 40°	5.10
5	C2-C3-C4-C5 -63°; C3-C4-C5-N6 179°; C4-C5-N6-H15 174°; C2-C3-C7-C8 34°	5.54

### N#C[C@H](CCN)[C@H]1CO1

conformer	shape	energy above the lowest (kJ/mol)
1	C2-C3-C4-C5 69°; C3-C4-C5-N6 61°; C4-C5-N6-H15 -169°; C2-C3-C7-C8 101°	0.00
2	C2-C3-C4-C5 63°; C3-C4-C5-N6 61°; C4-C5-N6-H15 79°; C2-C3-C7-C8 -148°	1.08
3	C2-C3-C4-C5 -62°; C3-C4-C5-N6 -76°; C4-C5-N6-H15 -161°; C2-C3-C7-C8 -29°; hydrogen bond N6-H···O9 2.09 Å	1.64
4	C2-C3-C4-C5 174°; C3-C4-C5-N6 -57°; C4-C5-N6-H15 -66°; C2-C3-C7-C8 -144°	1.79
5	C2-C3-C4-C5 60°; C3-C4-C5-N6 178°; C4-C5-N6-H15 67°; C2-C3-C7-C8 -15°	3.59

### N#C[C@H](CCN)[C@@H]1CO1

conformer	shape	energy above the lowest (kJ/mol)
1	C2-C3-C4-C5 64°; C3-C4-C5-N6 60°; C4-C5-N6-H15 73°; C2-C3-C7-C8 -94°	0.00
2	C2-C3-C4-C5 -179°; C3-C4-C5-N6 -55°; C4-C5-N6-H15 87°; C2-C3-C7-C8 -85°	0.59
3	C2-C3-C4-C5 166°; C3-C4-C5-N6 -64°; C4-C5-N6-H15 163°; C2-C3-C7-C8 -87°	3.48
4	C2-C3-C4-C5 56°; C3-C4-C5-N6 55°; C4-C5-N6-H15 157°; C2-C3-C7-C8 -94°	4.78
5	C2-C3-C4-C5 175°; C3-C4-C5-N6 75°; C4-C5-N6-H15 -85°; C2-C3-C7-C8 -81°; hydrogen bond N6-H···O9 2.12 Å	5.42

### N#C[C@H](CCN)c1ccc(F)cc1

conformer	shape	energy above the lowest (kJ/mol)
1	C2-C3-C4-C5 175°; C3-C4-C5-N6 -58°; C4-C5-N6-H19 -69°; C2-C3-C7-C8 -140°	0.00
2	C2-C3-C4-C5 -65°; C3-C4-C5-N6 179°; C4-C5-N6-H19 172°; C2-C3-C7-C8 21°	7.15
3	C2-C3-C4-C5 61°; C3-C4-C5-N6 179°; C4-C5-N6-H19 -174°; C2-C3-C7-C8 -155°	7.47
4	C2-C3-C4-C5 -60°; C3-C4-C5-N6 -178°; C4-C5-N6-H19 72°; C2-C3-C7-C8 -163°	8.40
5	C2-C3-C4-C5 -65°; C3-C4-C5-N6 -83°; C4-C5-N6-H19 -170°; C2-C3-C7-C8 -165°	9.61

### N#C[C@H](CCN)c1ccc(N)cc1

conformer	shape	energy above the lowest (kJ/mol)
1	C2-C3-C4-C5 175°; C3-C4-C5-N6 -59°; C4-C5-N6-H19 -69°; C2-C3-C7-C8 43°; C9-C10-N11-H23 157°	0.00
2	C2-C3-C4-C5 62°; C3-C4-C5-N6 62°; C4-C5-N6-H19 -167°; C2-C3-C7-C8 34°; C9-C10-N11-H23 -26°	0.62
3	C2-C3-C4-C5 -64°; C3-C4-C5-N6 179°; C4-C5-N6-H19 -69°; C2-C3-C7-C8 -160°; C9-C10-N11-H23 -27°	5.91
4	C2-C3-C4-C5 -180°; C3-C4-C5-N6 -57°; C4-C5-N6-H19 86°; C2-C3-C7-C8 -125°; C9-C10-N11-H23 -157°	6.15
5	C2-C3-C4-C5 -67°; C3-C4-C5-N6 -85°; C4-C5-N6-H19 70°; C2-C3-C7-C8 20°; C9-C10-N11-H23 -156°	7.19